One bond to hydrogen stretched or pressed: calculated positions (bohr) and forces (hartree/bohr, ±0.00018); atoms in the order of the SMILES, hydrogens last

molecule	bond	relaxed length (bohr)	length (bohr)	force on H, away from its neighbour (hartree/bohr)	energy above the relaxed shape (hartree)
C/C=C/C(C)C	C4–H12	2.066	1.818	0.1207	0.0131
OCc1ccc(CO)[nH]1	C2–H11	2.058	2.264	-0.0508	0.0058

# C/C=C/C(C)C

{"atoms": ["C", "C", "C", "C", "C", "C", "H", "H", "H", "H", "H", "H", "H", "H", "H", "H", "H", "H"],
 "positions": [[3.182, 4.291, -1.458], [2.445, 1.828, -0.284], [0.145, 0.81, -0.41], [-0.605, -1.66, 0.756], [-1.474, -3.517, -1.275], [-2.688, -1.272, 2.717], [4.716, 4.037, -2.81], [3.85, 5.623, -0.033], [1.589, 5.145, -2.444], [3.907, 0.817, 0.741], [-1.334, 1.809, -1.434], [0.855, -2.353, 1.589], [0.019, -3.868, -2.646], [-3.102, -2.759, -2.29], [-2.032, -5.315, -0.439], [-2.072, -0.007, 4.217], [-3.241, -3.067, 3.563], [-4.36, -0.449, 1.835]],
 "forces": [[-0.0001, 0.0001, 0.0001], [-0.0001, 0.0, 0.0002], [-0.0029, 0.0013, -0.0018], [-0.0919, 0.0439, -0.0525], [-0.0019, 0.001, -0.0013], [-0.0016, 0.0007, -0.001], [0.0001, 0.0, -0.0001], [-0.0001, -0.0002, -0.0002], [0.0002, -0.0002, 0.0003], [0.0005, -0.0001, 0.0002], [0.0006, 0.0002, 0.0001], [0.0968, -0.0461, 0.0554], [0.0003, -0.0001, -0.0001], [0.0001, -0.0005, -0.0001], [0.0, -0.0002, 0.0002], [0.0002, 0.0002, 0.0002], [0.0, -0.0002, 0.0001], [-0.0002, 0.0001, 0.0003]]}

# OCc1ccc(CO)[nH]1

{"atoms": ["O", "C", "C", "C", "C", "C", "C", "O", "N", "H", "H", "H", "H", "H", "H", "H", "H", "H"],
 "positions": [[5.419, 0.493, -2.562], [4.21, 2.076, -0.75], [1.93, 0.889, 0.383], [1.305, 0.411, 2.861], [-1.128, -0.728, 2.873], [-1.906, -0.935, 0.401], [-4.257, -1.996, -0.709], [-5.569, -0.225, -2.256], [-0.034, 0.058, -1.086], [5.792, -1.082, -1.744], [3.673, 3.958, -1.889], [5.5, 2.604, 0.772], [2.465, 0.853, 4.472], [-2.19, -1.348, 4.494], [-5.451, -2.691, 0.823], [-3.844, -3.582, -1.957], [-5.873, 1.253, -1.249], [-0.091, 0.162, -2.981]],
 "forces": [[-0.0013, 0.0032, -0.0002], [-0.0113, 0.0363, -0.0231], [-0.0002, 0.0014, -0.0021], [0.0002, 0.0001, -0.0002], [-0.0003, -0.0002, 0.0001], [0.0006, 0.0002, -0.0002], [-0.0002, 0.0, -0.0001], [0.0002, -0.0003, 0.0001], [0.0003, -0.0001, -0.0001], [-0.0001, -0.0006, 0.0007], [0.0123, -0.0421, 0.0256], [-0.0003, 0.0016, -0.0012], [0.0002, 0.0001, 0.0004], [0.0001, 0.0, 0.0001], [-0.0001, -0.0001, -0.0001], [0.0, 0.0001, 0.0002], [0.0, 0.0002, 0.0], [0.0, 0.0001, 0.0002]]}